# Isomers, computed (gas phase, 298.15 K)

## C8H10O2 (±0.009 eV)

{"isomer": "CO/C=C(\\C)c1ccco1", "delta_h_relative_to_the_lowest_isomer_listed_ev": 0.000}
{"isomer": "CO/C=C(/C)c1ccco1", "delta_h_relative_to_the_lowest_isomer_listed_ev": 0.027}

## C6H10N2OS (±0.02 eV)

{"isomer": "CSc1nc(N(C)C)co1", "delta_h_relative_to_the_lowest_isomer_listed_ev": 1.076}
{"isomer": "COc1csc(N(C)C)n1", "delta_h_relative_to_the_lowest_isomer_listed_ev": 0.955}
{"isomer": "C=CCNC(=S)NC(C)=O", "delta_h_relative_to_the_lowest_isomer_listed_ev": 0.000}
{"isomer": "CC(C)(C)Oc1cnsn1", "delta_h_relative_to_the_lowest_isomer_listed_ev": 0.333}
{"isomer": "CC(=O)C[C@](N)(C#N)CS", "delta_h_relative_to_the_lowest_isomer_listed_ev": 0.376}
{"isomer": "C#CCNC(=O)NCSC", "delta_h_relative_to_the_lowest_isomer_listed_ev": 1.519}
{"isomer": "C#C[C@H](N)C(=O)NCSC", "delta_h_relative_to_the_lowest_isomer_listed_ev": 1.741}
{"isomer": "OCCCCc1nncs1", "delta_h_relative_to_the_lowest_isomer_listed_ev": 0.945}
{"isomer": "CCOc1ncsc1CN", "delta_h_relative_to_the_lowest_isomer_listed_ev": 0.704}
{"isomer": "CCO[C@H]1SCN[C@H]1C#N", "delta_h_relative_to_the_lowest_isomer_listed_ev": 1.111}
{"isomer": "C=C(C)NC(=S)N[C@H]1CO1", "delta_h_relative_to_the_lowest_isomer_listed_ev": 1.729}
{"isomer": "CSc1cc(CCO)[nH]n1", "delta_h_relative_to_the_lowest_isomer_listed_ev": 0.800}

## C14H19BrN2 (±0.012 eV)

{"isomer": "C=Cc1cccc2c1[C@H](C)C[C@H](Br)[C@]2(C)NN", "delta_h_relative_to_the_lowest_isomer_listed_ev": 0.185}
{"isomer": "C=Cc1cccc2c1[C@H](C)C[C@H](Br)[C@@]2(C)NN", "delta_h_relative_to_the_lowest_isomer_listed_ev": 0.081}
{"isomer": "C=Cc1cccc2c1[C@H](C)C[C@@H](Br)[C@@]2(C)NN", "delta_h_relative_to_the_lowest_isomer_listed_ev": 0.033}
{"isomer": "C=Cc1cccc2c1[C@H](C)C[C@@H](Br)[C@]2(C)NN", "delta_h_relative_to_the_lowest_isomer_listed_ev": 0.000}

## C14H18OS (±0.03 eV)

{"isomer": "COc1ccc([C@H]2C=CCC[C@@H]2SC)cc1", "delta_h_relative_to_the_lowest_isomer_listed_ev": 0.009}
{"isomer": "COc1ccc([C@H]2CCC=C[C@H]2SC)cc1", "delta_h_relative_to_the_lowest_isomer_listed_ev": 0.000}

## C8H16N6O5S3 (±0.014 eV)

{"isomer": "C[C@H]1CNC[C@@](NS(=O)(=O)COc2nnsn2)(S(N)(=O)=O)C1", "delta_h_relative_to_the_lowest_isomer_listed_ev": 0.001}
{"isomer": "C[C@H]1CNC[C@](NS(=O)(=O)COc2nnsn2)(S(N)(=O)=O)C1", "delta_h_relative_to_the_lowest_isomer_listed_ev": 0.000}

## C13H13ClO3 (±0.012 eV)

{"isomer": "COC(=O)[C@H]1CC[C@H](c2ccc(Cl)cc2)C1=O", "delta_h_relative_to_the_lowest_isomer_listed_ev": 0.004}
{"isomer": "COC(=O)[C@H]1CC[C@@H](c2ccc(Cl)cc2)C1=O", "delta_h_relative_to_the_lowest_isomer_listed_ev": 0.000}